## Calculated enthalpies of homolysis of SC1CC(C2CC2)CO1 (gas phase, 298.15 K, ±0.5 kcal/mol)

bond: radicals formed; enthalpy of homolysis (kcal/mol)
- C-S: [SH] (sulfanyl radical) + [CH]1CC(C2CC2)CO1; 71.4
- S-H: [S]C1CC(C2CC2)CO1 + [H] (hydrogen atom); 87.8
- C-H: S[C]1CC(C2CC2)CO1 + [H] (hydrogen atom); 92.0
- C-H: SC1CC(C2CC2)[CH]O1 + [H] (hydrogen atom); 94.7
- C-H: SC1C[C](C2CC2)CO1 + [H] (hydrogen atom); 94.7
- C-C: SC1C[CH]CO1 + [CH]1CC1; 96.7
- C-H: SC1[CH]C(C2CC2)CO1 + [H] (hydrogen atom); 97.5
- C-H: SC1CC([C]2CC2)CO1 + [H] (hydrogen atom); 106.6
- C-H: SC1CC(C2[CH]C2)CO1 + [H] (hydrogen atom); 108.8